## Calculated bonds broken and formed (isolated molecules, 298.15 K, bond dissociation enthalpies in kJ/mol, ±2 kJ/mol)

CSc1coc(OC(C)=O)n1 + hydrogen peroxide (OO) -> peracetic acid (CC(=O)OO) + CSc1coc(O)n1
Broken: O-C in CSc1coc(OC(C)=O)n1 441.4, O-O in hydrogen peroxide (OO) 209.5
Formed: O-O in peracetic acid (CC(=O)OO) 191.6, C-O in CSc1coc(O)n1 507.7
ΔH = 650.9 - 699.3 = -48.4 kJ/mol

C#CCCC=O + chloromethane (CCl) -> acetaldehyde (CC=O) + C#CCCCl
Broken: C-C in C#CCCC=O 353.6, C-Cl in chloromethane (CCl) 349.7
Formed: C-C in acetaldehyde (CC=O) 353.0, C-Cl in C#CCCCl 356.3
ΔH = 703.3 - 709.3 = -6.0 kJ/mol

CC(C)(C)c1cccc2cc(F)[nH]c12 + methane (C) -> neopentane (CC(C)(C)C) + Fc1cc2ccccc2[nH]1
Broken: C-C in CC(C)(C)c1cccc2cc(F)[nH]c12 412.4, C-H in methane (C) 438.0
Formed: C-C in neopentane (CC(C)(C)C) 366.4, C-H in Fc1cc2ccccc2[nH]1 475.6
ΔH = 850.4 - 842.0 = 8.4 kJ/mol